Isomers, calculated (isolated molecules, 298.15 K):

C11H21N3OSSi (±0.3 kcal/mol)

isomer	relative enthalpy (kcal/mol)
C[Si](C)(C)[C@H]1CCCN[C@H]1OCc1cnsn1	0.0
C[Si](C)(C)[C@H]1CCCN[C@@H]1OCc1cnsn1	2.1

C11H15ClN6O3S (±0.3 kcal/mol)

isomer	relative enthalpy (kcal/mol)
CCO[C@H](C)OCSc1c(N)c(Cl)nc2nnn(/C=N\O)c12	0.0
CCO[C@H](C)OCSc1c(N)c(Cl)nc2nnn(/C=N/O)c12	0.0

C10H13FN2 (±0.6 kcal/mol)

isomer	relative enthalpy (kcal/mol)
NN[C@H]1CCc2ccccc2[C@@H]1F	0.0
CN(C)c1cc(C2CC2)cc(F)n1	3.4
C=Cc1[nH]nc2c1[C@H](F)C[C@H]2CC	7.2

C15H17N5O4 (±0.3 kcal/mol)

isomer	relative enthalpy (kcal/mol)
O=C(N[C@H]1CCC[C@H]([C@H](O)[N+](=O)[O-])C1)c1ccnc2nccnc12	0.0
O=C(N[C@H]1CCC[C@@H]([C@H](O)[N+](=O)[O-])C1)c1ccnc2nccnc12	0.9
O=C(N[C@H]1CCC[C@H]([C@@H](O)[N+](=O)[O-])C1)c1ccnc2nccnc12	3.4

C15H20O3 (±0.3 kcal/mol)

isomer	relative enthalpy (kcal/mol)
COc1ccc([C@H]2C(=O)OC[C@@H]2C(C)(C)C)cc1	0.0
COc1ccc([C@H]2C(=O)OC[C@H]2C(C)(C)C)cc1	3.0

C5H8F3NO2 (±0.2 kcal/mol)

isomer	relative enthalpy (kcal/mol)
COC[N@]1C[C@H]1OC(F)(F)F	0.0
COC[N@]1C[C@@H]1OC(F)(F)F	3.2